Conformers, calculated (gas phase, atoms numbered as in the SMILES, hydrogens last, from a machine-learned potential, ±0.4 kJ/mol)

**C#CC[C@@H](C=C)O/C=C\C(F)F**

conformer: shape | relative energy (kJ/mol)
1: C2-C3-C4-C5 172°; C3-C4-C5-C6 113°; C3-C4-O7-C8 159°; C4-O7-C8-C9 175°; C8-C9-C10-F11 132° | 0.00
2: C2-C3-C4-C5 177°; C3-C4-C5-C6 -120°; C3-C4-O7-C8 169°; C4-O7-C8-C9 -168°; C8-C9-C10-F11 -116° | 0.45
3: C2-C3-C4-C5 65°; C3-C4-C5-C6 126°; C3-C4-O7-C8 79°; C4-O7-C8-C9 -160°; C8-C9-C10-F11 126° | 0.85
4: C2-C3-C4-C5 -64°; C3-C4-C5-C6 124°; C3-C4-O7-C8 71°; C4-O7-C8-C9 -146°; C8-C9-C10-F11 134° | 4.50

**CC(=O)O/C=C/C(=O)CO**

1: C1-C2-O4-C5 179°; C2-O4-C5-C6 178°; C5-C6-C7-O8 -1°; C6-C7-C9-O10 180°; C7-C9-O10-H18 0°; hydrogen bond O10-H···O8 2.01 Å | 0.00
2: C1-C2-O4-C5 179°; C2-O4-C5-C6 178°; C5-C6-C7-O8 178°; C6-C7-C9-O10 180°; C7-C9-O10-H18 0°; hydrogen bond O10-H···O8 1.99 Å | 0.08
3: C1-C2-O4-C5 178°; C2-O4-C5-C6 -1°; C5-C6-C7-O8 -1°; C6-C7-C9-O10 -180°; C7-C9-O10-H18 0°; hydrogen bond O10-H···O8 2.01 Å | 9.51
4: C1-C2-O4-C5 -177°; C2-O4-C5-C6 7°; C5-C6-C7-O8 -178°; C6-C7-C9-O10 -179°; C7-C9-O10-H18 -1°; hydrogen bond O10-H···O8 1.98 Å | 16.10
5: C1-C2-O4-C5 -178°; C2-O4-C5-C6 -177°; C5-C6-C7-O8 4°; C6-C7-C9-O10 26°; C7-C9-O10-H18 75° | 16.73

**CC(=O)O/C=C\C(=O)CO**

1: C1-C2-O4-C5 180°; C2-O4-C5-C6 -180°; C5-C6-C7-O8 180°; C6-C7-C9-O10 -179°; C7-C9-O10-H18 -1°; hydrogen bond O10-H···O8 1.98 Å | 0.00
2: C1-C2-O4-C5 -178°; C2-O4-C5-C6 -177°; C5-C6-C7-O8 180°; C6-C7-C9-O10 179°; C7-C9-O10-H18 0°; hydrogen bond O10-H···O8 1.98 Å | 0.16
3: C1-C2-O4-C5 178°; C2-O4-C5-C6 179°; C5-C6-C7-O8 0°; C6-C7-C9-O10 -180°; C7-C9-O10-H18 -1°; hydrogen bond O10-H···O8 2.00 Å | 6.48
4: C1-C2-O4-C5 -165°; C2-O4-C5-C6 59°; C5-C6-C7-O8 4°; C6-C7-C9-O10 -177°; C7-C9-O10-H18 -3°; hydrogen bond O10-H···O8 2.02 Å | 15.77
5: C1-C2-O4-C5 -177°; C2-O4-C5-C6 -172°; C5-C6-C7-O8 163°; C6-C7-C9-O10 -53°; C7-C9-O10-H18 76° | 20.47

**CC(=O)C#CN(Cc1ccccc1)c1ccccc1**

1: C5-N6-C7-C8 -104°; N6-C7-C8-C9 27°; C5-N6-C14-C15 -5° | 0.00
2: C5-N6-C7-C8 -103°; N6-C7-C8-C9 35°; C5-N6-C14-C15 -6° | 0.50
3: C5-N6-C7-C8 -16°; N6-C7-C8-C9 102°; C5-N6-C14-C15 -169° | 2.89
4: C5-N6-C7-C8 -75°; N6-C7-C8-C9 -90°; C5-N6-C14-C15 -167° | 5.91